## Reaction enthalpies from bond strengths (calculated, gas phase, 298.15 K, bond dissociation enthalpies in kJ/mol, from a machine-learned potential, ±3 kJ/mol)

CCCNc1cccc(Cc2ccccc2)c1 + BrBr → BrCc1ccccc1 + CCCNc1cccc(Br)c1
Broken: C-C in CCCNc1cccc(Cc2ccccc2)c1 378.8, Br-Br in BrBr 192.5
Formed: C-Br in BrCc1ccccc1 244.8, C-Br in CCCNc1cccc(Br)c1 344.7
ΔH = 571.3 - 589.5 = -18.2 kJ/mol